Computed conformers (gas phase, atoms numbered as in the SMILES, hydrogens last, from a machine-learned potential, ±0.1 kcal/mol)

CC#C[C@@H]1O[C@@H]1C1CC1:

conformer,shape,relative energy (kcal/mol)
1,O5-C6-C7-C8 53°,0.00
2,O5-C6-C7-C8 99°,0.01
3,O5-C6-C7-C8 -44°,2.27

C#CC/C=N/CCC:

conformer,shape,relative energy (kcal/mol)
1,C2-C3-C4-N5 129°; C4-N5-C6-C7 119°; N5-C6-C7-C8 176°,0.00
2,C2-C3-C4-N5 127°; C4-N5-C6-C7 -121°; N5-C6-C7-C8 -177°,0.06
3,C2-C3-C4-N5 128°; C4-N5-C6-C7 122°; N5-C6-C7-C8 62°,0.20
4,C2-C3-C4-N5 -133°; C4-N5-C6-C7 -126°; N5-C6-C7-C8 -64°,0.22
5,C2-C3-C4-N5 132°; C4-N5-C6-C7 -120°; N5-C6-C7-C8 -63°,0.27

C#CC/C=N\CCC:

conformer,shape,relative energy (kcal/mol)
1,C2-C3-C4-N5 -130°; C4-N5-C6-C7 106°; N5-C6-C7-C8 -68°,0.00
2,C2-C3-C4-N5 133°; C4-N5-C6-C7 -140°; N5-C6-C7-C8 65°,0.28
3,C2-C3-C4-N5 95°; C4-N5-C6-C7 112°; N5-C6-C7-C8 -69°,0.37
4,C2-C3-C4-N5 -123°; C4-N5-C6-C7 88°; N5-C6-C7-C8 175°,0.41
5,C2-C3-C4-N5 105°; C4-N5-C6-C7 96°; N5-C6-C7-C8 174°,0.55